Computed geometry and vibrations of C=C(F)CO/C=C\c1ccc(N)cc1, C11H12FNO (gas phase, Å, at the energy minimum)

Frequencies (harmonic, cm-1): 13, 33, 60, 80, 119, 144, 240, 268, 278, 291, 326, 391, 416, 431, 450, 470, 475, 531, 571, 630, 648, 724, 733, 755, 764, 802, 828, 845, 855, 878, 888, 926, 956, 958, 978, 994, 1034, 1074, 1096, 1148, 1162, 1203, 1228, 1255, 1260, 1308, 1320, 1343, 1361, 1411, 1420, 1446, 1470, 1501, 1558, 1623, 1655, 1673, 1708, 1741, 3022, 3103, 3156, 3166, 3170, 3182, 3182, 3184, 3232, 3285, 3565, 3668
Zero-point energy: 5.682 eV
Entropy at 298.15 K (vibrations below 60 cm^-1 counted as 60): 480.9 J/(mol K)
Rotational constants (GHz): 1.686, 0.279, 0.263

26
C=C(F)CO/C=C\c1ccc(N)cc1
C -1.5021 -1.2855 -0.9087
C -1.8648 -2.8549 1.6687
H -0.9401 2.5766 -1.6454
C 1.1262 0.2633 -0.3089
H 1.1878 -0.7889 -0.0808
C 1.0194 2.9729 -0.9030
O -0.6313 -2.1180 -0.2644
C 2.2075 1.0839 -0.0252
H -2.0091 -3.6645 -0.2898
C -1.8455 -1.6859 2.2850
H -2.0062 0.5001 -1.7551
H -0.4698 -3.9715 0.5178
H 0.9686 4.0288 -1.1355
C 2.1718 2.4487 -0.3161
H -2.4488 -1.7348 -1.1861
C -1.2235 -0.0124 -1.2112
H 3.3028 4.1198 -0.5224
N 3.2403 3.2800 0.0286
H -2.3386 -1.5589 3.2353
H 4.1287 2.8097 0.0760
H 3.0953 0.6613 0.4282
C -1.2449 -3.2233 0.3581
F -2.4959 -3.9186 2.2091
C -0.0381 0.7798 -0.8946
C -0.0578 2.1490 -1.1862
H -1.3317 -0.8567 1.8268